Bond lengths and angles (calculated, isolated molecules, atoms numbered as in the SMILES, hydrogens last)

NS(=O)(=O)[C@@]1(Sc2nnsn2)C[C@H](OCCC=O)CS1

bond     length (Å)
N1-S2    1.623
S2=O3    1.427
S2=O4    1.425
S2-C5    1.825
C5-S6    1.819
S6-C7    1.757
C7:N8    1.373
N8:N9    1.292
N9:S10   1.656
S10:N11  1.616
C5-C12   1.530
C12-C13  1.530
C13-O14  1.407
O14-C15  1.418
C15-C16  1.508
C16-C17  1.507
C17=O18  1.206
C13-C19  1.519
C19-S20  1.811
S20-C5   1.827
N11:C7   1.318

angle       value (degrees)
N1-S2-O3    107.1
N1-S2-O4    107.4
N1-S2-C5    106.8
O3-S2-O4    121.2
O3-S2-C5    106.9
O4-S2-C5    106.7
S2-C5-S6    110.5
S2-C5-C12   109.4
S2-C5-S20   109.1
S6-C5-C12   116.7
S6-C5-S20   103.7
C12-C5-S20  107.2
C5-S6-C7    103.1
S6-C7-N8    121.6

NS(=O)(=O)[C@@]12C[C@@H](C(F)F)CC[C@@H]1O2

bond     length (Å)
N1-S2    1.636
S2=O3    1.426
S2=O4    1.428
S2-C5    1.783
C5-C6    1.503
C6-C7    1.527
C7-C8    1.508
C8-F9    1.362
C8-F10   1.360
C7-C11   1.526
C11-C12  1.527
C12-C13  1.508
C13-O14  1.444
C13-C5   1.469
O14-C5   1.414

angle       value (degrees)
N1-S2-O3    109.0
N1-S2-O4    107.3
N1-S2-C5    101.7
O3-S2-O4    122.0
O3-S2-C5    107.8
O4-S2-C5    107.2
S2-C5-C6    115.5
S2-C5-C13   116.6
S2-C5-O14   112.6
C6-C5-C13   122.7
C6-C5-O14   117.0
C13-C5-O14  60.1
C5-C6-C7    110.1
C6-C7-C8    110.8

NS(=O)(=O)[C@@]12C[C@H](C(F)F)CC[C@@H]1O2

bond     length (Å)
N1-S2    1.638
S2=O3    1.428
S2=O4    1.426
S2-C5    1.782
C5-C6    1.510
C6-C7    1.529
C7-C8    1.508
C8-F9    1.361
C8-F10   1.360
C7-C11   1.526
C11-C12  1.524
C12-C13  1.501
C13-O14  1.437
C13-C5   1.469
O14-C5   1.418

angle       value (degrees)
N1-S2-O3    107.1
N1-S2-O4    109.4
N1-S2-C5    101.6
O3-S2-O4    121.8
O3-S2-C5    107.3
O4-S2-C5    107.8
S2-C5-C6    115.7
S2-C5-C13   116.1
S2-C5-O14   112.4
C6-C5-C13   123.3
C6-C5-O14   117.0
C13-C5-O14  59.7
C5-C6-C7    111.3
C6-C7-C8    110.8

NS(=O)(=O)[C@@]12C[C@@]13CCC[C@@]3(CCO)CO2

bond     length (Å)
N1-S2    1.631
S2=O3    1.426
S2=O4    1.426
S2-C5    1.760
C5-C6    1.499
C6-C7    1.506
C7-C8    1.510
C8-C9    1.530
C9-C10   1.533
C10-C11  1.542
C11-C12  1.527
C12-C13  1.520
C13-O14  1.420
C11-C15  1.536
C15-O16  1.439
C7-C5    1.499
O16-C5   1.395
C11-C7   1.547

angle      value (degrees)
N1-S2-O3   106.5
N1-S2-O4   107.1
N1-S2-C5   105.9
O3-S2-O4   121.9
O3-S2-C5   106.9
O4-S2-C5   107.5
S2-C5-C6   123.5
S2-C5-C7   122.5
S2-C5-O16  113.1
C6-C5-C7   60.3
C6-C5-O16  117.3
C7-C5-O16  109.6
C5-C6-C7   59.8
C6-C7-C8   126.2

NS(=O)(=O)[C@@]12CC[C@@H](Cl)[C@@H](CCO)[C@H]1C[C@@H](/C=N/c1cccs1)C2

bond     length (Å)
N1-S2    1.642
S2=O3    1.431
S2=O4    1.434
S2-C5    1.822
C5-C6    1.530
C6-C7    1.535
C7-C8    1.522
C8-Cl9   1.794
C8-C10   1.535
C10-C11  1.535
C11-C12  1.520
C12-O13  1.417
C10-C14  1.529
C14-C15  1.528
C15-C16  1.560
C16-C17  1.499
C17=N18  1.275
N18-C19  1.392
C19:C20  1.369
C20:C21  1.420
C21:C22  1.364
C22:S23  1.715
C16-C24  1.543
C14-C5   1.544
S23:C19  1.739
C24-C5   1.540

angle       value (degrees)
N1-S2-O3    105.3
N1-S2-O4    110.3
N1-S2-C5    101.4
O3-S2-O4    119.0
O3-S2-C5    110.8
O4-S2-C5    108.6
S2-C5-C6    108.9
S2-C5-C14   115.3
S2-C5-C24   108.6
C6-C5-C14   109.1
C6-C5-C24   115.9
C14-C5-C24  98.9
C5-C6-C7    112.6
C6-C7-C8    112.1

NS(=O)(=O)[C@@]12CC[C@@H](Cl)[C@H](CCO)[C@H]1C[C@H](/C=N\c1cccs1)C2

bond     length (Å)
N1-S2    1.650
S2=O3    1.431
S2=O4    1.431
S2-C5    1.811
C5-C6    1.529
C6-C7    1.533
C7-C8    1.524
C8-Cl9   1.799
C8-C10   1.530
C10-C11  1.534
C11-C12  1.520
C12-O13  1.427
C10-C14  1.530
C14-C15  1.524
C15-C16  1.559
C16-C17  1.499
C17=N18  1.278
N18-C19  1.395
C19:C20  1.373
C20:C21  1.421
C21:C22  1.365
C22:S23  1.713
C16-C24  1.550
C14-C5   1.540
S23:C19  1.726
C24-C5   1.536

angle       value (degrees)
N1-S2-O3    107.0
N1-S2-O4    107.2
N1-S2-C5    102.1
O3-S2-O4    120.4
O3-S2-C5    108.6
O4-S2-C5    110.0
S2-C5-C6    110.3
S2-C5-C14   113.6
S2-C5-C24   107.1
C6-C5-C14   108.7
C6-C5-C24   116.5
C14-C5-C24  100.6
C5-C6-C7    112.8
C6-C7-C8    112.2